Calculated isomers (gas phase, 298.15 K, machine-learned potential, ±0.9 kJ/mol):

**C6H12N2O**

isomer	ΔH relative to the lowest isomer listed (kJ/mol)
O/N=C/CNC1CCC1	0
O/N=C\CNC1CCC1	2

**C17H27ClNO3P**

isomer	ΔH relative to the lowest isomer listed (kJ/mol)
CCc1ccc([C@@](O)([C@@H]2CCOCN2)[P@@](C)CCCO)c(Cl)c1	0
CCc1ccc([C@@](O)([C@H]2CCOCN2)[P@](C)CCCO)c(Cl)c1	4
CCc1ccc([C@@](O)([C@H]2CCOCN2)[P@@](C)CCCO)c(Cl)c1	6
CCc1ccc([C@@](O)([C@@H]2CCOCN2)[P@](C)CCCO)c(Cl)c1	10

**C6H6F2O**

isomer	ΔH relative to the lowest isomer listed (kJ/mol)
FC(F)[C@@H]1C=C1[C@@H]1CO1	0
FC(F)[C@@H]1C=C1[C@H]1CO1	0

**C2H4O5S**

isomer	ΔH relative to the lowest isomer listed (kJ/mol)
O=C(O)CS(=O)(=O)O	0
O=CCOS(=O)(=O)O	97

**C9H15NO2**

isomer	ΔH relative to the lowest isomer listed (kJ/mol)
C=C/C=N/OC(=O)CC(C)(C)C	0
C=C/C=N\OC(=O)CC(C)(C)C	5

**C6H5ClN2O**

isomer	ΔH relative to the lowest isomer listed (kJ/mol)
O/N=C/c1cc(Cl)ccn1	0
O/N=C\c1cc(Cl)ccn1	7